Conformers of NN[C@H]1S[C@]2(B(O)O)OC[C@H]2[C@]1(F)Cl, calculated (isolated molecules, atoms numbered as in the SMILES, hydrogens last, from a machine-learned potential, ±0.1 kcal/mol):

conformer	shape	ΔE (kcal/mol)
1	H15-N1-N2-C3 154°; N1-N2-C3-S4 63°; S4-C5-B6-O7 -4°; C5-B6-O7-H19 -3°; C5-B6-O8-H20 179°	0.00
2	H15-N1-N2-C3 -88°; N1-N2-C3-S4 64°; S4-C5-B6-O7 -107°; C5-B6-O7-H19 -10°; C5-B6-O8-H20 12°; hydrogen bond O7-H···O9 2.16 Å	2.19
3	H15-N1-N2-C3 -149°; N1-N2-C3-S4 -46°; S4-C5-B6-O7 -58°; C5-B6-O7-H19 -170°; C5-B6-O8-H20 -27°	3.66
4	H15-N1-N2-C3 157°; N1-N2-C3-S4 63°; S4-C5-B6-O7 -165°; C5-B6-O7-H19 180°; C5-B6-O8-H20 179°	5.30